Reaction energies (computed, gas phase, 298.15 K, machine-learned potential, ±0.7 kcal/mol)

{"reaction": "O=[N+]([O-])CC(Cl)CCCC1CC1 + Cl -> O=[N+]([O-])CCCCCC1CC1 + ClCl", "delta_h_kcal_per_mol": 29.0}